Electron affinities of radicals (calculated, isolated molecules, 298.15 K, machine-learned potential, ±0.03 eV):

{"radical": "CC(=O)O[CH]C(=O)Cc1ccc(F)cc1", "anion": "CC(=O)O[CH-]C(=O)Cc1ccc(F)cc1", "electron_affinity_ev": 2.227}
{"radical": "[CH2]C(=O)OCC(=O)Cc1ccc(F)cc1", "anion": "[CH2-]C(=O)OCC(=O)Cc1ccc(F)cc1", "electron_affinity_ev": 2.322}
{"radical": "CC(=O)OCC(=O)[CH]c1ccc(F)cc1", "anion": "CC(=O)OCC(=O)[CH-]c1ccc(F)cc1", "electron_affinity_ev": 2.378}
{"radical": "N#C[C](COc1ccccc1)C(=O)O", "anion": "N#C[C-](COc1ccccc1)C(=O)O", "electron_affinity_ev": 3.180}
{"radical": "N#CC(COc1ccccc1)C([O])=O", "anion": "N#CC(COc1ccccc1)C(=O)[O-]", "electron_affinity_ev": 4.433}